**Reaction enthalpies from bond strengths (calculated, gas phase, 298.15 K, bond dissociation enthalpies in kcal/mol, ±0.5 kcal/mol)**

OCC1CCCC(S)C1 + Br -> OCBr + SC1CCCCC1
Broken: C-C in OCC1CCCC(S)C1 85.8, Br-H in Br 87.2
Formed: C-Br in OCBr 68.7, C-H in SC1CCCCC1 99.0
ΔH = 173.0 - 167.7 = 5.3 kcal/mol

SC1CCCC(Cl)C1 + F -> FC1CCCC(Cl)C1 + S
Broken: C-S in SC1CCCC(Cl)C1 74.4, F-H in F 136.3
Formed: C-F in FC1CCCC(Cl)C1 114.8, S-H in S 90.9
ΔH = 210.7 - 205.7 = 5.0 kcal/mol

CC1CCC(S)CC1F + CCl -> C + CC1C(F)CC(S)CC1Cl
Broken: H-C in CC1CCC(S)CC1F 99.2, C-Cl in CCl 83.6
Formed: H-C in C 104.7, C-Cl in CC1C(F)CC(S)CC1Cl 84.8
ΔH = 182.8 - 189.5 = -6.7 kcal/mol

C#CC1CCCC1C + Br -> C#CC1CCCC1Br + C
Broken: C-C in C#CC1CCCC1C 88.4, Br-H in Br 87.2
Formed: C-Br in C#CC1CCCC1Br 69.9, C-H in C 104.7
ΔH = 175.6 - 174.6 = 1.0 kcal/mol